**Bond dissociation enthalpies (calculated, gas phase, 298.15 K, some bonds left out, from a machine-learned potential, ±1.7 kJ/mol)**

**O=[N+]([O-])c1ccc(C=CP)cc1**

{"bond": "C-N", "radicals_formed": "O=[N+][O-] + PC=Cc1cc[c]cc1", "bond_dissociation_enthalpy_kj_per_mol": 308.3}
{"bond": "P-H", "radicals_formed": "O=[N+]([O-])c1ccc(C=C[PH])cc1 + [H]", "bond_dissociation_enthalpy_kj_per_mol": 311.5}
{"bond": "C-P", "radicals_formed": "[CH]=Cc1ccc([N+](=O)[O-])cc1 + [PH2]", "bond_dissociation_enthalpy_kj_per_mol": 343.6}
{"bond": "C-H", "radicals_formed": "O=[N+]([O-])c1ccc([C]=CP)cc1 + [H]", "bond_dissociation_enthalpy_kj_per_mol": 424.3}
{"bond": "C-H", "radicals_formed": "O=[N+]([O-])c1ccc(C=[C]P)cc1 + [H]", "bond_dissociation_enthalpy_kj_per_mol": 429.6}
{"bond": "C-H", "radicals_formed": "O=[N+]([O-])c1c[c]c(C=CP)cc1 + [H]", "bond_dissociation_enthalpy_kj_per_mol": 471.9}
{"bond": "C-H", "radicals_formed": "O=[N+]([O-])c1[c]cc(C=CP)cc1 + [H]", "bond_dissociation_enthalpy_kj_per_mol": 483.3}
{"bond": "C-C", "radicals_formed": "O=[N+]([O-])c1cc[c]cc1 + [CH]=CP", "bond_dissociation_enthalpy_kj_per_mol": 485.1}

**OB(O)C=CP**

{"bond": "P-H", "radicals_formed": "OB(O)C=C[PH] + [H]", "bond_dissociation_enthalpy_kj_per_mol": 318.8}
{"bond": "C-P", "radicals_formed": "[CH]=CB(O)O + [PH2]", "bond_dissociation_enthalpy_kj_per_mol": 332.7}
{"bond": "C-H", "radicals_formed": "OB(O)C=[C]P + [H]", "bond_dissociation_enthalpy_kj_per_mol": 423.1}
{"bond": "C-H", "radicals_formed": "OB(O)[C]=CP + [H]", "bond_dissociation_enthalpy_kj_per_mol": 428.6}
{"bond": "C-B", "radicals_formed": "O[B]O + [CH]=CP", "bond_dissociation_enthalpy_kj_per_mol": 478.6}
{"bond": "O-H", "radicals_formed": "[O]B(O)C=CP + [H]", "bond_dissociation_enthalpy_kj_per_mol": 486.7}

**OC=CP**

{"bond": "P-H", "radicals_formed": "OC=C[PH] + [H]", "bond_dissociation_enthalpy_kj_per_mol": 316.0}
{"bond": "O-H", "radicals_formed": "[O]C=CP + [H]", "bond_dissociation_enthalpy_kj_per_mol": 346.1}
{"bond": "C-P", "radicals_formed": "[CH]=CO + [PH2]", "bond_dissociation_enthalpy_kj_per_mol": 359.7}
{"bond": "C-H", "radicals_formed": "OC=[C]P + [H]", "bond_dissociation_enthalpy_kj_per_mol": 445.9}
{"bond": "C-H", "radicals_formed": "O[C]=CP + [H]", "bond_dissociation_enthalpy_kj_per_mol": 461.0}
{"bond": "C-O", "radicals_formed": "[OH] + [CH]=CP", "bond_dissociation_enthalpy_kj_per_mol": 463.2}

**OCC=CP**

{"bond": "P-H", "radicals_formed": "OCC=C[PH] + [H]", "bond_dissociation_enthalpy_kj_per_mol": 317.4}
{"bond": "C-O", "radicals_formed": "[OH] + [CH2]C=CP", "bond_dissociation_enthalpy_kj_per_mol": 325.2}
{"bond": "C-H", "radicals_formed": "O[CH]C=CP + [H]", "bond_dissociation_enthalpy_kj_per_mol": 328.4}
{"bond": "C-P", "radicals_formed": "[CH]=CCO + [PH2]", "bond_dissociation_enthalpy_kj_per_mol": 341.6}
{"bond": "C-C", "radicals_formed": "[CH2]O + [CH]=CP", "bond_dissociation_enthalpy_kj_per_mol": 400.6}
{"bond": "C-H", "radicals_formed": "OCC=[C]P + [H]", "bond_dissociation_enthalpy_kj_per_mol": 431.4}
{"bond": "O-H", "radicals_formed": "[O]CC=CP + [H]", "bond_dissociation_enthalpy_kj_per_mol": 440.3}
{"bond": "C-H", "radicals_formed": "OC[C]=CP + [H]", "bond_dissociation_enthalpy_kj_per_mol": 450.8}

**PC=CC1CO1**

{"bond": "P-H", "radicals_formed": "[PH]C=CC1CO1 + [H]", "bond_dissociation_enthalpy_kj_per_mol": 318.5}
{"bond": "C-P", "radicals_formed": "[PH2] + [CH]=CC1CO1", "bond_dissociation_enthalpy_kj_per_mol": 346.3}
{"bond": "C-H", "radicals_formed": "PC=C[C]1CO1 + [H]", "bond_dissociation_enthalpy_kj_per_mol": 385.3}
{"bond": "C-H", "radicals_formed": "PC=CC1[CH]O1 + [H]", "bond_dissociation_enthalpy_kj_per_mol": 432.4}
{"bond": "C-H", "radicals_formed": "P[C]=CC1CO1 + [H]", "bond_dissociation_enthalpy_kj_per_mol": 433.1}
{"bond": "C-C", "radicals_formed": "[CH]=CP + [CH]1CO1", "bond_dissociation_enthalpy_kj_per_mol": 444.3}
{"bond": "C-H", "radicals_formed": "PC=[C]C1CO1 + [H]", "bond_dissociation_enthalpy_kj_per_mol": 450.2}

**PC=CCCl**

{"bond": "C-Cl", "radicals_formed": "[CH2]C=CP + [Cl]", "bond_dissociation_enthalpy_kj_per_mol": 284.2}
{"bond": "P-H", "radicals_formed": "[PH]C=CCCl + [H]", "bond_dissociation_enthalpy_kj_per_mol": 318.2}
{"bond": "C-P", "radicals_formed": "[PH2] + [CH]=CCCl", "bond_dissociation_enthalpy_kj_per_mol": 343.4}
{"bond": "C-H", "radicals_formed": "PC=C[CH]Cl + [H]", "bond_dissociation_enthalpy_kj_per_mol": 345.1}
{"bond": "C-C", "radicals_formed": "[CH]=CP + [CH2]Cl", "bond_dissociation_enthalpy_kj_per_mol": 407.2}
{"bond": "C-H", "radicals_formed": "P[C]=CCCl + [H]", "bond_dissociation_enthalpy_kj_per_mol": 432.6}
{"bond": "C-H", "radicals_formed": "PC=[C]CCl + [H]", "bond_dissociation_enthalpy_kj_per_mol": 449.0}

**PC=CCl**

{"bond": "P-H", "radicals_formed": "[PH]C=CCl + [H]", "bond_dissociation_enthalpy_kj_per_mol": 318.1}
{"bond": "C-P", "radicals_formed": "[PH2] + [CH]=CCl", "bond_dissociation_enthalpy_kj_per_mol": 348.6}
{"bond": "C-Cl", "radicals_formed": "[CH]=CP + [Cl]", "bond_dissociation_enthalpy_kj_per_mol": 393.2}
{"bond": "C-H", "radicals_formed": "P[C]=CCl + [H]", "bond_dissociation_enthalpy_kj_per_mol": 434.7}
{"bond": "C-H", "radicals_formed": "PC=[C]Cl + [H]", "bond_dissociation_enthalpy_kj_per_mol": 450.2}

**PC=Cc1ccc(Cl)cc1**

{"bond": "P-H", "radicals_formed": "[PH]C=Cc1ccc(Cl)cc1 + [H]", "bond_dissociation_enthalpy_kj_per_mol": 309.3}
{"bond": "C-P", "radicals_formed": "[PH2] + [CH]=Cc1ccc(Cl)cc1", "bond_dissociation_enthalpy_kj_per_mol": 342.1}
{"bond": "C-Cl", "radicals_formed": "PC=Cc1cc[c]cc1 + [Cl]", "bond_dissociation_enthalpy_kj_per_mol": 404.0}
{"bond": "C-H", "radicals_formed": "PC=[C]c1ccc(Cl)cc1 + [H]", "bond_dissociation_enthalpy_kj_per_mol": 426.7}
{"bond": "C-H", "radicals_formed": "P[C]=Cc1ccc(Cl)cc1 + [H]", "bond_dissociation_enthalpy_kj_per_mol": 433.9}
{"bond": "C-H", "radicals_formed": "PC=Cc1[c]cc(Cl)cc1 + [H]", "bond_dissociation_enthalpy_kj_per_mol": 469.6}
{"bond": "C-H", "radicals_formed": "PC=Cc1c[c]c(Cl)cc1 + [H]", "bond_dissociation_enthalpy_kj_per_mol": 478.4}
{"bond": "C-C", "radicals_formed": "[CH]=CP + Clc1cc[c]cc1", "bond_dissociation_enthalpy_kj_per_mol": 483.2}